## Computed proton affinities of CS(=O)(=O)CNC(=O)C(N)Cc1ccccc1 (isolated molecules, 298.15 K, machine-learned potential, ±0.03 eV)

{"ion_formed": "CS(=O)(=O)CNC(=O)C([NH3+])Cc1ccccc1", "atom": "N", "proton_affinity_ev": 9.659}
{"ion_formed": "CS(=O)(=O)CNC(=[OH+])C(N)Cc1ccccc1", "atom": "O", "proton_affinity_ev": 9.437}